**Computed heats of reaction (gas phase, 298.15 K, machine-learned potential, ±0.6 kcal/mol)**

reaction	type	reaction enthalpy (kcal/mol)	Gibbs energy of reaction (kcal/mol)
C#CC1CN(C#N)CCO1 + chlorine (ClCl) → C#CC1CN(C#N)CC(Cl)O1 + hydrogen chloride (Cl)	chlorination of a saturated carbon	-29.1	-28.6
C#CC1CN(C#N)CCO1 + water (O) → C#CC1CN(C(N)=O)CCO1	addition of water to the C≡N bond	-30.2	-18.6
C#CC1CN(C#N)CCO1 + hydrogen ([H][H]) → C=CC1CN(C#N)CCO1	hydrogenation of the C#C bond to C=C	-43.7	-34.8
C#CC1CN(C#N)CCO1 + methane (C) → acetylene (C#C) + CC1CN(C#N)CCO1	exchange of groups with methane	1.4	1.5
C#CC1CN(C#N)CCO1 + chlorine (ClCl) → C#CC1OCCN(C#N)C1Cl + hydrogen chloride (Cl)	chlorination of a saturated carbon	-29.8	-29.1